**Computed bond lengths and angles (gas phase, atoms numbered as in the SMILES, hydrogens last)**

C#C[C@@H]1CC[C@@H]([SiH3])C1

bond	length (Å)
C1#C2	1.206
C2-C3	1.464
C3-C4	1.536
C4-C5	1.541
C5-C6	1.556
C6-Si7	1.866
C6-C8	1.538
C8-C3	1.537
C1-H9	1.061
C3-H10	1.090
C4-H11	1.088
C4-H12	1.090
C5-H13	1.091
C5-H14	1.088
C6-H15	1.092
Si7-H16	1.478
Si7-H17	1.480
Si7-H18	1.478
C8-H19	1.088
C8-H20	1.093

angle	value (degrees)
C1-C2-C3	178.4
C2-C3-C4	111.4
C2-C3-C8	111.0
C4-C3-C8	101.8
C3-C4-C5	105.1
C4-C5-C6	106.0
C5-C6-Si7	113.2
C5-C6-C8	104.8
Si7-C6-C8	114.0
C6-C8-C3	103.6

CC(C)c1ccc(C(N)=O)cc1

bond	length (Å)
C1-C2	1.528
C2-C3	1.528
C2-C4	1.510
C4:C5	1.396
C5:C6	1.388
C6:C7	1.395
C7-C8	1.494
C8-N9	1.368
C8=O10	1.216
C7:C11	1.392
C11:C12	1.389
C12:C4	1.395
C1-H13	1.091
C1-H14	1.089
C1-H15	1.090
C2-H16	1.093
C3-H17	1.091
C3-H18	1.089
C3-H19	1.090
C5-H20	1.082
C6-H21	1.082
N9-H22	1.005
N9-H23	1.003
C11-H24	1.081
C12-H25	1.082

angle	value (degrees)
C1-C2-C3	110.6
C1-C2-C4	111.3
C3-C2-C4	111.5
C2-C4-C5	121.0
C2-C4-C12	120.8
C5-C4-C12	118.2
C4-C5-C6	120.9
C5-C6-C7	120.3
C6-C7-C8	123.1
C6-C7-C11	119.1
C8-C7-C11	117.8
C7-C8-N9	116.0
C7-C8-O10	122.1
N9-C8-O10	121.9

CC[C@@H]1C[C@@]2([C@@H](C)CN)[C@@H]1CC[C@]2(O)/C=N/O

bond	length (Å)
C1-C2	1.523
C2-C3	1.514
C3-C4	1.542
C4-C5	1.557
C5-C6	1.537
C6-C7	1.530
C6-C8	1.530
C8-N9	1.466
C5-C10	1.570
C10-C11	1.534
C11-C12	1.528
C12-C13	1.539
C13-O14	1.398
C13-C15	1.508
C15=N16	1.271
N16-O17	1.414
C10-C3	1.554
C13-C5	1.558
C1-H18	1.091
C1-H19	1.089
C1-H20	1.091
C2-H21	1.093
C2-H22	1.093
C3-H23	1.093
C4-H24	1.088
C4-H25	1.089
C6-H26	1.097
C7-H27	1.091
C7-H28	1.088
C7-H29	1.090
C8-H30	1.090
C8-H31	1.096
N9-H32	1.011
N9-H33	1.012
C10-H34	1.090
C11-H35	1.091
C11-H36	1.089
C12-H37	1.089
C12-H38	1.090
O14-H39	0.978
C15-H40	1.088
O17-H41	0.960

angle	value (degrees)
C1-C2-C3	112.4
C2-C3-C4	118.4
C2-C3-C10	119.6
C4-C3-C10	89.7
C3-C4-C5	90.0
C4-C5-C6	110.9
C4-C5-C10	88.6
C4-C5-C13	111.5
C6-C5-C10	114.4
C6-C5-C13	120.6
C10-C5-C13	106.3
C5-C6-C7	115.7
C5-C6-C8	114.5
C7-C6-C8	110.9

CC[C@@H]1C[C@@]2([C@H](C)CN)[C@H]1CC[C@@]2(O)/C=N\O

bond	length (Å)
C1-C2	1.523
C2-C3	1.514
C3-C4	1.566
C4-C5	1.565
C5-C6	1.553
C6-C7	1.531
C6-C8	1.538
C8-N9	1.463
C5-C10	1.527
C10-C11	1.518
C11-C12	1.563
C12-C13	1.580
C13-O14	1.408
C13-C15	1.522
C15=N16	1.275
N16-O17	1.408
C10-C3	1.550
C13-C5	1.561
C1-H18	1.091
C1-H19	1.089
C1-H20	1.091
C2-H21	1.093
C2-H22	1.094
C3-H23	1.087
C4-H24	1.090
C4-H25	1.089
C6-H26	1.092
C7-H27	1.086
C7-H28	1.091
C7-H29	1.090
C8-H30	1.096
C8-H31	1.091
N9-H32	1.010
N9-H33	1.013
C10-H34	1.100
C11-H35	1.089
C11-H36	1.088
C12-H37	1.090
C12-H38	1.087
O14-H39	0.979
C15-H40	1.084
O17-H41	0.959

angle	value (degrees)
C1-C2-C3	111.8
C2-C3-C4	118.5
C2-C3-C10	116.8
C4-C3-C10	84.7
C3-C4-C5	88.7
C4-C5-C6	111.9
C4-C5-C10	85.5
C4-C5-C13	131.7
C6-C5-C10	117.6
C6-C5-C13	108.6
C10-C5-C13	98.2
C5-C6-C7	118.2
C5-C6-C8	111.6
C7-C6-C8	105.8